Proton affinities of CCOC1CCC(OC)N1 (computed, isolated molecules, 298.15 K, ±0.5 kcal/mol)

ion formed	atom	proton affinity (kcal/mol)
CCOC1CCC(OC)[NH2+]1	N	225.3